# Proton affinities (calculated, gas phase, 298.15 K, ±2 kJ/mol)

## CN(C)CNC(=O)C(N)C(=O)O

| ion formed | atom | proton affinity (kJ/mol) |
| --- | --- | --- |
| C[NH+](C)CNC(=O)C(N)C(=O)O | N | 956.1 |
| CN(C)CNC(=O)C([NH3+])C(=O)O | N | 908.9 |
| CN(C)CNC(=[OH+])C(N)C(=O)O | O | 902.1 |

## CN(C)CNC(=O)C(N)C=O

| ion formed | atom | proton affinity (kJ/mol) |
| --- | --- | --- |
| C[NH+](C)CNC(=O)C(N)C=O | N | 966.8 |
| CN(C)CNC(=O)C([NH3+])C=O | N | 920.1 |

## CN(C)CNC(=O)C(N)CO

| ion formed | atom | proton affinity (kJ/mol) |
| --- | --- | --- |
| C[NH+](C)CNC(=O)C(N)CO | N | 986.7 |
| CN(C)CNC(=O)C([NH3+])CO | N | 953.7 |
| CN(C)CNC(=[OH+])C(N)CO | O | 934.8 |

## CN(C)CNC(=O)C(N)F

| ion formed | atom | proton affinity (kJ/mol) |
| --- | --- | --- |
| C[NH+](C)CNC(=O)C(N)F | N | 963.2 |
| CN(C)CNC(=[OH+])C(N)F | O | 896.7 |
| CN(C)CNC(=O)C([NH3+])F | N | 886.6 |